Computed forces (±0.009 eV/Å), one bond to hydrogen stretched or pressed. Atoms in the order of the SMILES, hydrogens last

| molecule | bond | relaxed length (Å) | length (Å) | force on H, away from its neighbour (eV/Å) | energy above the relaxed shape (eV) |
| --- | --- | --- | --- | --- | --- |
| CO[SiH2]C(C)C | C5–H13 | 1.091 | 1.200 | -2.587 | 0.157 |
| Nc1nc(=O)[nH]cc1-c1ccc(F)cc1 | C10–H20 | 1.082 | 0.952 | 6.679 | 0.381 |
| COc1ccc(O)cc1 | C8–H16 | 1.080 | 0.993 | 3.950 | 0.158 |
| CC1C=C1 | C1–H7 | 1.092 | 1.418 | -4.399 | 0.978 |
| C=C[C@H](OC/C=C\CN)OC(C)=O | C2–H16 | 1.082 | 1.189 | -2.747 | 0.162 |
| CS(=O)(=O)/C=C(/O)Cc1ccc(Cl)cc1 | C14–H25 | 1.080 | 1.188 | -2.824 | 0.170 |